Enthalpies of isomers, calculated (gas phase, 298.15 K):

**C10H13NO2S (±0.01 eV)**

| isomer | enthalpy above the lowest of these (eV) |
| --- | --- |
| CS(=O)(=O)[C@@H]1C[N@@]1Cc1ccccc1 | 0.000 |
| CS(=O)(=O)[C@@H]1C[N@]1Cc1ccccc1 | 0.109 |

**C12H8N6OS (±0.013 eV)**

| isomer | enthalpy above the lowest of these (eV) |
| --- | --- |
| N#Cc1c(/N=C/c2cnno2)ncc2sc(CN)cc12 | 0.000 |
| N#Cc1c(/N=C\c2cnno2)ncc2sc(CN)cc12 | 0.271 |

**C8H13ClO2 (±0.009 eV)**

| isomer | enthalpy above the lowest of these (eV) |
| --- | --- |
| CC(=O)[C@@H]1CC[C@@H](O)[C@H](Cl)C1 | 0.000 |
| CC(=O)[C@@H]1CC[C@@H](O)[C@@H](Cl)C1 | 0.009 |
| CC(=O)[C@@H]1CC[C@H](O)[C@H](Cl)C1 | 0.020 |
| CC(=O)[C@@H]1CC[C@H](O)[C@@H](Cl)C1 | 0.096 |

**C12H18OSSi (±0.011 eV)**

| isomer | enthalpy above the lowest of these (eV) |
| --- | --- |
| C=C[C@@H](S/C=C\c1ccco1)[Si](C)(C)C | 0.000 |
| C=C[C@@H](S/C=C/c1ccco1)[Si](C)(C)C | 0.018 |

**C11H10BrFO (±0.01 eV)**

| isomer | enthalpy above the lowest of these (eV) |
| --- | --- |
| C=C(Br)CO/C=C\c1ccc(F)cc1 | 0.000 |
| C=C(Br)CO/C=C/c1ccc(F)cc1 | 0.034 |

**C14H17N (±0.011 eV)**

| isomer | enthalpy above the lowest of these (eV) |
| --- | --- |
| C#CCCN(C)/C=C/Cc1ccccc1 | 0.000 |
| C#CCCN(C)/C=C\Cc1ccccc1 | 0.173 |

**C8H11NO2S (±0.01 eV)**

| isomer | enthalpy above the lowest of these (eV) |
| --- | --- |
| C=C[C@@H](CC#N)O/C=C/[S@@](C)=O | 0.000 |
| C=C[C@@H](CC#N)O/C=C/[S@](C)=O | 0.004 |
| C=C[C@@H](CC#N)O/C=C\[S@](C)=O | 0.094 |
| C=C[C@@H](CC#N)O/C=C\[S@@](C)=O | 0.105 |

**C6H12N2O3 (±0.02 eV)**

| isomer | enthalpy above the lowest of these (eV) |
| --- | --- |
| CCNC(=O)OCNC(C)=O | 0.000 |
| CCNC(=O)[C@@H](N)CC(=O)O | 0.033 |
| C[C@@H](CN)OC(=O)CC(N)=O | 0.241 |
| CC(=O)CNC(=O)[C@@H](N)CO | 0.794 |